# Computed conformers of CC(C)(C)OCc1nnno1 (gas phase, atoms numbered as in the SMILES, hydrogens last, ±0.004 eV)

conformer: shape, energy above the lowest (eV)
1: C1-C2-O5-C6 56°; C2-O5-C6-C7 -87°; O5-C6-C7-N8 141°, 0.000
2: C1-C2-O5-C6 -175°; C2-O5-C6-C7 -170°; O5-C6-C7-N8 -127°, 0.019
3: C1-C2-O5-C6 -62°; C2-O5-C6-C7 178°; O5-C6-C7-N8 -120°, 0.020
4: C1-C2-O5-C6 54°; C2-O5-C6-C7 -98°; O5-C6-C7-N8 -3°, 0.045